## Computed binding of pairs of molecules (gas phase, best geometry found, against the relaxed molecules far apart, ±0.1 kcal/mol)

pair                                           energy gained on contact (kcal/mol)  closest contact
hydroxide ([OH-]) with methyl formate (COC=O)  23.6                                 O···H 1.84 Å
benzene (c1ccccc1) with c1cnc[nH]1             5.3                                  C···H 2.59 Å

10
[OH-] and COC=O, energy gained on contact 23.6 kcal/mol
O 0.378 -1.110 1.642
H 0.612 -1.725 2.340
C -0.466 1.184 0.015
O -0.187 0.592 -1.266
C 0.303 -0.669 -1.227
O 0.558 -1.233 -2.265
H -0.219 0.496 0.834
H 0.121 2.099 0.088
H -1.525 1.441 0.035
H 0.426 -1.075 -0.196

21
c1ccccc1 and c1cnc[nH]1, energy gained on contact 5.3 kcal/mol
C -1.775 -1.426 0.113
C -0.659 -2.134 0.550
C 0.461 -2.244 -0.269
C 0.465 -1.646 -1.527
C -0.652 -0.940 -1.964
C -1.772 -0.830 -1.145
H -2.643 -1.335 0.751
H -0.662 -2.598 1.526
H 1.329 -2.791 0.071
H 1.337 -1.726 -2.160
H -0.649 -0.476 -2.941
H -2.637 -0.278 -1.483
C 1.058 1.586 1.810
C 1.309 2.926 1.694
N 0.991 3.369 0.430
C 0.555 2.305 -0.203
N 0.576 1.201 0.585
H 1.176 0.894 2.623
H 1.696 3.594 2.442
H 0.212 2.274 -1.222
H 0.284 0.275 0.320